Computed bonds broken and formed (gas phase, 298.15 K, bond dissociation enthalpies in kJ/mol, machine-learned potential, ±3 kJ/mol)

CC(=O)NCC(=O)c1cccc(C#N)c1 + methane (C) → CC(=O)CNC(C)=O + benzonitrile (N#Cc1ccccc1)
Broken: C-C in CC(=O)NCC(=O)c1cccc(C#N)c1 419, C-H in methane (C) 438
Formed: C-C in CC(=O)CNC(C)=O 366, C-H in benzonitrile (N#Cc1ccccc1) 474
ΔH = 857 - 840 = 17 kJ/mol